Computed reaction enthalpies from bond strengths (gas phase, 298.15 K, bond dissociation enthalpies in kJ/mol, machine-learned potential, ±3 kJ/mol)

CC(=O)OCNC(=O)CO + methane, C → ethanol, CCO + CC(=O)OCNC=O; broken C-C in CC(=O)OCNC(=O)CO 362, C-H in methane, C 438; formed C-C in ethanol, CCO 364, C-H in CC(=O)OCNC=O 396; ΔH 800 - 760 = 40 kJ/mol

CC(=O)OCNC(=O)COS(=O)(=O)O + chloromethane, CCl → COS(=O)(=O)O + CC(=O)OCNC(=O)CCl; broken O-C in CC(=O)OCNC(=O)COS(=O)(=O)O 373, C-Cl in chloromethane, CCl 350; formed O-C in COS(=O)(=O)O 370, C-Cl in CC(=O)OCNC(=O)CCl 332; ΔH 723 - 702 = 21 kJ/mol

CC(=O)OCNC(=O)Cc1ccc(F)cc1 + methane, C → CC(=O)OCNC(=O)Cc1ccc(C)cc1 + hydrogen fluoride, F; broken C-F in CC(=O)OCNC(=O)Cc1ccc(F)cc1 529, C-H in methane, C 438; formed C-C in CC(=O)OCNC(=O)Cc1ccc(C)cc1 433, F-H in hydrogen fluoride, F 570; ΔH 967 - 1003 = -36 kJ/mol

CC(=O)OCNC(=O)Cc1ccc([N+](=O)[O-])cc1 + water, O → O=[N+]([O-])c1ccc(CO)cc1 + CC(=O)OCNC=O; broken C-C in CC(=O)OCNC(=O)Cc1ccc([N+](=O)[O-])cc1 318, O-H in water, O 496; formed C-O in O=[N+]([O-])c1ccc(CO)cc1 336, C-H in CC(=O)OCNC=O 396; ΔH 814 - 732 = 82 kJ/mol